A distorted molecule: calculated positions (Å) and forces (eV/Å, ±0.009); atoms in the order of the SMILES, hydrogens last

**C=C(C)/C=C\[C@H](C=O)[S@@](C)=O**

Energy above the relaxed shape: 0.573 eV

atom x y z Fx Fy Fz
C1 1.906 1.084 -2.699 -0.187 -0.025 -0.215
C2 1.468 0.502 -1.570 1.327 0.574 0.233
C3 2.439 0.566 -0.362 -8.128 -4.824 2.170
C4 0.152 -0.138 -1.602 0.164 -0.035 0.342
C5 -0.577 -0.726 -0.637 -0.043 -0.016 0.023
C6 -0.277 -0.864 0.814 0.018 0.013 -0.042
C7 -1.053 -1.965 1.500 -0.023 -0.018 -0.031
O8 -2.054 -2.458 1.035 0.025 0.016 0.015
S9 -0.685 0.717 1.706 0.009 0.005 0.039
C10 -2.433 0.791 1.305 -0.034 0.014 -0.005
O11 -0.590 0.433 3.156 0.003 0.007 -0.027
H12 2.868 1.574 -2.741 -0.011 0.002 -0.019
H13 1.307 1.080 -3.599 0.013 0.021 -0.036
H14 1.831 0.988 0.500 1.096 -0.074 -0.867
H15 2.583 -0.516 -0.039 0.405 1.281 -0.380
H16 3.257 1.034 -0.533 5.243 3.030 -1.182
H17 -0.302 -0.137 -2.587 0.057 0.033 -0.014
H18 -1.538 -1.138 -0.919 0.001 -0.001 -0.007
H19 0.779 -0.979 1.048 0.038 0.013 -0.002
H20 -0.673 -2.266 2.484 0.002 0.000 0.009
H21 -2.553 0.916 0.231 0.003 -0.002 0.001
H22 -2.940 -0.105 1.656 0.013 0.010 0.001
H23 -2.806 1.668 1.828 0.010 -0.023 -0.005